## Reaction enthalpies from bond strengths (computed, isolated molecules, 298.15 K, bond dissociation enthalpies in kcal/mol, ±0.5 kcal/mol)

CC1CCC(C(=O)O)C1 + [H][H] (hydrogen) → CC1CCC(C=O)C1 + O (water): ΔH 5.4 kcal/mol
  broken: C-O in CC1CCC(C(=O)O)C1 109.1, H-H in [H][H] (hydrogen) 104.1
  formed: C-H in CC1CCC(C=O)C1 89.2, O-H in O (water) 118.6

CC1CCC(O)C1 + Cl (hydrogen chloride) → CC1(Cl)CCC(O)C1 + [H][H] (hydrogen): ΔH 9.7 kcal/mol
  broken: C-H in CC1CCC(O)C1 94.8, Cl-H in Cl (hydrogen chloride) 103.0
  formed: C-Cl in CC1(Cl)CCC(O)C1 84.0, H-H in [H][H] (hydrogen) 104.1